Computed reaction energies (isolated molecules, 298.15 K, machine-learned potential, ±0.9 kcal/mol)

reaction: type; reaction enthalpy (kcal/mol)
Nc1ccc(C2OC2c2ccncc2)cc1 + chlorine, ClCl ⇌ Nc1ccc(C2OC2c2ccncc2)cc1Cl + hydrogen chloride, Cl: chlorination of the aromatic ring; -28.9
Nc1ccc(C2OC2c2ccncc2)cc1 + chlorine, ClCl ⇌ Nc1ccc(C2OC2(Cl)c2ccncc2)cc1 + hydrogen chloride, Cl: chlorination of a saturated carbon; -29.3